**Bond strengths, calculated (isolated molecules, 298.15 K, machine-learned potential, ±0.6 kcal/mol)**

CC(C)(C)c1cc2cccc(CO)c2[nH]1

bond: radicals formed, bond dissociation enthalpy (kcal/mol)
C-H: CC(C)(C)c1[c]c2cccc(CO)c2[nH]1 + hydrogen atom ([H]), 119.3
C-H: CC(C)(C)c1cc2cc[c]c(CO)c2[nH]1 + hydrogen atom ([H]), 113.0
C-H: CC(C)(C)c1cc2[c]ccc(CO)c2[nH]1 + hydrogen atom ([H]), 113.0
C-H: CC(C)(C)c1cc2c[c]cc(CO)c2[nH]1 + hydrogen atom ([H]), 113.0
C-C: tert-butyl radical (C[C](C)C) + OCc1cccc2c[c][nH]c12, 107.8
O-H: CC(C)(C)c1cc2cccc(C[O])c2[nH]1 + hydrogen atom ([H]), 105.0
C-C: CC(C)(C)c1cc2ccc[c]c2[nH]1 + [CH2]O, 103.0
C-H: [CH2]C(C)(C)c1cc2cccc(CO)c2[nH]1 + hydrogen atom ([H]), 102.3
N-H: CC(C)(C)C1=Cc2cccc(CO)c2[N]1 + hydrogen atom ([H]), 93.9
C-H: CC(C)(C)c1cc2cccc([CH]O)c2[nH]1 + hydrogen atom ([H]), 84.8
C-O: [CH2]c1cccc2cc(C(C)(C)C)[nH]c12 + hydroxyl radical ([OH]), 83.0
C-C: methyl radical ([CH3]) + C[C](C)c1cc2cccc(CO)c2[nH]1, 73.8

CC(C)(C)c1cc2cccc(Cl)c2[nH]1

C-H: CC(C)(C)c1[c]c2cccc(Cl)c2[nH]1 + hydrogen atom ([H]), 119.5
C-H: CC(C)(C)c1cc2cc[c]c(Cl)c2[nH]1 + hydrogen atom ([H]), 114.7
C-H: CC(C)(C)c1cc2[c]ccc(Cl)c2[nH]1 + hydrogen atom ([H]), 113.6
C-H: CC(C)(C)c1cc2c[c]cc(Cl)c2[nH]1 + hydrogen atom ([H]), 113.1
C-C: tert-butyl radical (C[C](C)C) + Clc1cccc2c[c][nH]c12, 108.3
C-H: [CH2]C(C)(C)c1cc2cccc(Cl)c2[nH]1 + hydrogen atom ([H]), 102.1
C-Cl: CC(C)(C)c1cc2ccc[c]c2[nH]1 + chlorine atom ([Cl]), 99.0
N-H: CC(C)(C)C1=Cc2cccc(Cl)c2[N]1 + hydrogen atom ([H]), 93.4
C-C: methyl radical ([CH3]) + C[C](C)c1cc2cccc(Cl)c2[nH]1, 73.9

CC(C)(C)c1cc2cccc(N)c2[nH]1

C-H: CC(C)(C)c1[c]c2cccc(N)c2[nH]1 + hydrogen atom ([H]), 119.2
C-H: CC(C)(C)c1cc2[c]ccc(N)c2[nH]1 + hydrogen atom ([H]), 113.7
C-H: CC(C)(C)c1cc2cc[c]c(N)c2[nH]1 + hydrogen atom ([H]), 113.5
C-H: CC(C)(C)c1cc2c[c]cc(N)c2[nH]1 + hydrogen atom ([H]), 112.7
C-C: tert-butyl radical (C[C](C)C) + Nc1cccc2c[c][nH]c12, 107.4
C-N: CC(C)(C)c1cc2ccc[c]c2[nH]1 + amino radical ([NH2]), 103.5
C-H: [CH2]C(C)(C)c1cc2cccc(N)c2[nH]1 + hydrogen atom ([H]), 103.1
N-H: CC(C)(C)C1=Cc2cccc(N)c2[N]1 + hydrogen atom ([H]), 85.4
N-H: CC(C)(C)c1cc2cccc([NH])c2[nH]1 + hydrogen atom ([H]), 83.8
C-C: methyl radical ([CH3]) + C[C](C)c1cc2cccc(N)c2[nH]1, 73.6

CC(C)(C)c1cc2cccc(O)c2[nH]1

C-H: CC(C)(C)c1[c]c2cccc(O)c2[nH]1 + hydrogen atom ([H]), 119.4
C-H: CC(C)(C)c1cc2[c]ccc(O)c2[nH]1 + hydrogen atom ([H]), 113.9
C-H: CC(C)(C)c1cc2cc[c]c(O)c2[nH]1 + hydrogen atom ([H]), 113.7
C-H: CC(C)(C)c1cc2c[c]cc(O)c2[nH]1 + hydrogen atom ([H]), 112.9
C-O: CC(C)(C)c1cc2ccc[c]c2[nH]1 + hydroxyl radical ([OH]), 112.0
C-C: tert-butyl radical (C[C](C)C) + Oc1cccc2c[c][nH]c12, 107.8
C-H: [CH2]C(C)(C)c1cc2cccc(O)c2[nH]1 + hydrogen atom ([H]), 102.1
N-H: CC(C)(C)C1=Cc2cccc(O)c2[N]1 + hydrogen atom ([H]), 87.1
O-H: CC(C)(C)c1cc2cccc([O])c2[nH]1 + hydrogen atom ([H]), 79.6
C-C: methyl radical ([CH3]) + C[C](C)c1cc2cccc(O)c2[nH]1, 74.0